# Calculated effects of one substituent (gas phase, 298.15 K, ±0.6 kcal/mol)

## Bond dissociation enthalpy

substituent,molecule,product,bond dissociation enthalpy (kcal/mol)
benzyl,FC(F)(F)CCCCCCc1ccccc1,FC(F)(F)CCC[CH]CCc1ccccc1 + [H],96.8
chloro,FC(F)(F)CCCCCCl,FC(F)(F)CCC[CH]CCl + [H],98.0
isopropyl,CC(C)CCCCCC(F)(F)F,CC(C)C[CH]CCCC(F)(F)F + [H],98.4
H,CCCCCC(F)(F)F,C[CH]CCCC(F)(F)F + [H],98.8
nitro,O=[N+]([O-])CCCCCC(F)(F)F,O=[N+]([O-])C[CH]CCCC(F)(F)F + [H],99.7

substituent,molecule,product,bond dissociation enthalpy (kcal/mol)
methylthio,CSC(C)CCC(C)(C)C,[CH2]C(C)SC + [CH2]C(C)(C)C,87.6
benzyl,CC(CCC(C)(C)C)Cc1ccccc1,[CH2]C(C)Cc1ccccc1 + [CH2]C(C)(C)C,88.5
formyl,CC(C=O)CCC(C)(C)C,[CH2]C(C)C=O + [CH2]C(C)(C)C,89.0
dimethoxyphosphoryloxy,COP(=O)(OC)OC(C)CCC(C)(C)C,[CH2]C(C)OP(=O)(OC)OC + [CH2]C(C)(C)C,90.2
cyano,CC(C#N)CCC(C)(C)C,[CH2]C(C)C#N + [CH2]C(C)(C)C,91.0

## Deprotonation enthalpy

substituent,molecule,product,deprotonation enthalpy (kcal/mol)
bromo,OCCNc1cccc(Br)c1,OCC[N-]c1cccc(Br)c1,348.2
benzyl,OCCNc1cccc(Cc2ccccc2)c1,OCC[N-]c1cccc(Cc2ccccc2)c1,353.3
hydroxy,OCCNc1cccc(O)c1,OCC[N-]c1cccc(O)c1,353.6
methoxy,COc1cccc(NCCO)c1,COc1cccc([N-]CCO)c1,354.4
cyclopropyl,OCCNc1cccc(C2CC2)c1,OCC[N-]c1cccc(C2CC2)c1,354.7